Geometry, calculated (gas phase, Å, at the energy minimum)

33
C11H19NOS
C -1.0289 -0.6420 0.6724
C -0.7848 0.3452 1.8135
H 2.0806 1.6971 0.4679
C -1.9539 -1.6982 1.2553
C -2.1681 0.7637 2.2802
S -3.2054 -0.7400 2.1709
H -0.2761 -3.1009 0.2315
H -2.1688 1.1274 3.3047
H -1.4184 -2.3544 1.9400
H 2.6452 0.8843 -2.4312
H 1.4164 1.9104 -3.1683
H -0.2039 1.2258 -1.4039
O 1.5355 -2.8328 -0.6262
H 0.3520 2.1331 2.2247
H -0.6276 -1.0359 -2.3122
C 0.5150 -2.4205 -0.1055
H 1.0368 -1.1417 -2.8743
C 1.7505 1.4754 -2.2270
C 0.6568 0.5910 -1.6354
H -0.0695 0.0379 -3.5917
H 1.9487 0.3601 1.5931
H -2.5828 1.5342 1.6307
H 2.0288 2.2944 -1.5660
N 0.2326 -1.1149 0.1299
C 0.1288 1.4794 1.3803
H -1.5803 -0.1147 -0.1176
H -0.2945 -0.2192 2.6145
H -0.3839 2.0910 0.6327
C 0.2215 -0.4494 -2.6617
H 2.0780 -0.6105 -0.5839
C 1.4198 0.9000 0.8046
H -2.4578 -2.2968 0.5002
C 1.1576 -0.0787 -0.3421
SMILES: CC(C)[C@H]1CC[C@H]2CSC[C@@H]2N1C=O